**Bond dissociation enthalpies of NC(=O)c1nc(CO)co1 (calculated, isolated molecules, 298.15 K, ±2 kJ/mol)**

| bond | radicals formed | bond dissociation enthalpy (kJ/mol) |
| --- | --- | --- |
| C-N | [NH2] (amino radical) + O=[C]c1nc(CO)co1 | 433.1 |
| C-C | N[C]=O + OCc1co[c]n1 | 447.2 |
| C-C | NC(=O)c1n[c]co1 + [CH2]O | 448.3 |
| C-O | [CH2]c1coc(C(N)=O)n1 + [OH] (hydroxyl radical) | 345.5 |
| N-H | [NH]C(=O)c1nc(CO)co1 + [H] (hydrogen atom) | 485.2 |
| C-H | NC(=O)c1nc([CH]O)co1 + [H] (hydrogen atom) | 350.6 |
| O-H | NC(=O)c1nc(C[O])co1 + [H] (hydrogen atom) | 442.3 |
| C-H | NC(=O)c1nc(CO)[c]o1 + [H] (hydrogen atom) | 510.8 |